## Geometry, calculated (gas phase, Å, at the energy minimum)

### NS(=O)(=O)c1nnnn1C(F)F, C2H3F2N5O2S

15
NS(=O)(=O)c1nnnn1C(F)F
O -1.231 -0.701 1.881
O 0.972 0.450 1.820
N 0.129 -1.432 -1.199
F -1.706 2.447 -0.979
H -0.444 2.052 0.520
H 1.807 -2.017 1.363
N -0.289 0.684 -1.032
N 0.840 -1.998 1.650
H 0.303 -2.805 1.366
F 0.420 2.831 -1.098
C -0.015 -0.446 -0.354
S 0.101 -0.596 1.409
N -0.314 0.376 -2.347
N -0.066 -0.879 -2.435
C -0.507 2.032 -0.565

Rotational constants (GHz): 1.323, 0.690, 0.547

### NS(=O)(=O)c1noc(/C=N/O)c1OC(F)(F)F, C5H4F3N3O5S

21
NS(=O)(=O)c1noc(/C=N/O)c1OC(F)(F)F
N -2.543 -0.412 2.950
F -1.788 -0.686 -2.047
O 0.060 -1.395 -1.022
C 1.052 0.630 -0.053
F 0.115 -0.182 -2.891
H 4.444 2.810 -1.209
C -0.551 -1.117 -2.211
O 0.790 1.397 1.018
H -1.853 -0.485 3.683
C 0.119 -0.360 -0.129
H -2.932 0.513 2.843
S -2.100 -1.100 1.559
N -0.325 0.899 1.679
C 2.198 0.919 -0.887
C -0.718 -0.143 0.995
O 3.976 2.027 -1.508
O -3.146 -0.897 0.623
O -1.575 -2.385 1.856
F -0.556 -2.227 -2.912
H 2.401 0.268 -1.730
N 2.933 1.926 -0.606

Rotational constants (GHz): 0.589, 0.325, 0.230

### NS(=O)(=O)c1noc(/C=N\O)c1OC(F)(F)F, C5H4F3N3O5S

21
NS(=O)(=O)c1noc(/C=N\O)c1OC(F)(F)F
F -1.324 -1.713 2.721
C -0.941 -1.575 1.473
O -0.613 -0.263 1.297
F 0.085 -2.378 1.234
O 2.374 1.516 1.560
S 2.553 0.430 0.665
O -3.082 0.751 0.481
N 1.170 0.718 -1.612
O 2.766 -0.902 1.106
C -0.965 0.274 -1.098
H -2.541 -0.095 -2.550
C 1.099 0.397 -0.349
N -3.399 0.378 -0.810
F -1.933 -1.950 0.669
H 3.685 1.739 -0.736
H 3.965 0.092 -1.020
H -3.943 0.887 0.885
O -0.122 0.629 -2.096
C -0.232 0.092 0.039
C -2.356 0.161 -1.517
N 3.755 0.811 -0.343

Rotational constants (GHz): 0.662, 0.357, 0.272

### NS(=O)(=O)c1noc(S(N)(=O)=O)n1, C2H4N4O5S2

17
NS(=O)(=O)c1noc(S(N)(=O)=O)n1
O 2.856 -2.245 -0.091
C 1.112 -0.390 0.195
H -1.955 2.098 -2.627
N 0.417 1.234 -1.074
H 0.956 -1.997 2.658
S 2.303 -1.480 0.965
N -2.217 2.335 -1.682
H -1.799 3.179 -1.320
O 1.557 0.550 -0.635
C -0.550 0.621 -0.456
N -0.170 -0.415 0.361
S -2.251 1.097 -0.653
O 3.074 -0.656 1.820
O -2.883 0.008 -1.303
H 0.808 -3.081 1.357
O -2.659 1.592 0.611
N 1.402 -2.449 1.873

Rotational constants (GHz): 1.755, 0.324, 0.308

### NS(=O)(=O)c1nonc1Cl, C2H2ClN3O3S

12
NS(=O)(=O)c1nonc1Cl
N 1.298 0.076 0.802
C 0.047 0.202 0.480
S -0.600 -0.350 -1.073
H 1.356 -0.290 -2.142
C -0.640 0.829 1.558
H 1.030 -1.818 -1.470
N 0.661 -0.965 -1.862
Cl -2.276 1.224 1.655
O 1.413 0.610 2.056
O -1.013 0.823 -1.755
O -1.484 -1.415 -0.765
N 0.208 1.073 2.515

Rotational constants (GHz): 1.544, 0.911, 0.648